**Electron affinities of radicals, calculated (isolated molecules, 298.15 K, ±1.8 kJ/mol)**

radical         anion          electron affinity (kJ/mol)
O=CC1=CN=N[N]1  O=Cc1cnn[n-]1  404.2